Dissociation curves (computed, gas phase, molecules kept rigid in the shapes that they have in contact, zero with the same shapes far apart, from a machine-learned potential, ±0.1 kcal/mol)

**CC#C[C@@H]1C=N1 and methane (C), C···C**

{"distance_angstrom": 3.07, "interaction_energy_kcal_per_mol": -0.3}
{"distance_angstrom": 3.27, "interaction_energy_kcal_per_mol": -1.2}
{"distance_angstrom": 3.47, "interaction_energy_kcal_per_mol": -1.4}
{"distance_angstrom": 3.67, "interaction_energy_kcal_per_mol": -1.3}
{"distance_angstrom": 3.87, "interaction_energy_kcal_per_mol": -1.1}
{"distance_angstrom": 4.17, "interaction_energy_kcal_per_mol": -0.8}
{"distance_angstrom": 4.47, "interaction_energy_kcal_per_mol": -0.6}
{"distance_angstrom": 4.97, "interaction_energy_kcal_per_mol": -0.3}
{"distance_angstrom": 5.47, "interaction_energy_kcal_per_mol": -0.2}
{"distance_angstrom": 6.47, "interaction_energy_kcal_per_mol": -0.1}
{"distance_angstrom": 7.47, "interaction_energy_kcal_per_mol": 0.0}
{"distance_angstrom": 9.47, "interaction_energy_kcal_per_mol": 0.0}

**hydrogen chloride (Cl) and isobutane (CC(C)C), Cl···C**

{"distance_angstrom": 3.38, "interaction_energy_kcal_per_mol": -0.4}
{"distance_angstrom": 3.58, "interaction_energy_kcal_per_mol": -1.4}
{"distance_angstrom": 3.78, "interaction_energy_kcal_per_mol": -1.6}
{"distance_angstrom": 3.98, "interaction_energy_kcal_per_mol": -1.5}
{"distance_angstrom": 4.18, "interaction_energy_kcal_per_mol": -1.3}
{"distance_angstrom": 4.48, "interaction_energy_kcal_per_mol": -0.9}
{"distance_angstrom": 4.78, "interaction_energy_kcal_per_mol": -0.6}
{"distance_angstrom": 5.28, "interaction_energy_kcal_per_mol": -0.3}
{"distance_angstrom": 5.78, "interaction_energy_kcal_per_mol": -0.2}
{"distance_angstrom": 6.78, "interaction_energy_kcal_per_mol": -0.1}
{"distance_angstrom": 7.78, "interaction_energy_kcal_per_mol": 0.0}
{"distance_angstrom": 9.78, "interaction_energy_kcal_per_mol": 0.0}

**NCCCCl and phenol (Oc1ccccc1), Cl···H**

{"distance_angstrom": 2.09, "interaction_energy_kcal_per_mol": -4.8}
{"distance_angstrom": 2.29, "interaction_energy_kcal_per_mol": -7.6}
{"distance_angstrom": 2.49, "interaction_energy_kcal_per_mol": -8.3}
{"distance_angstrom": 2.69, "interaction_energy_kcal_per_mol": -7.9}
{"distance_angstrom": 2.89, "interaction_energy_kcal_per_mol": -7.1}
{"distance_angstrom": 3.19, "interaction_energy_kcal_per_mol": -5.7}
{"distance_angstrom": 3.49, "interaction_energy_kcal_per_mol": -4.5}
{"distance_angstrom": 3.99, "interaction_energy_kcal_per_mol": -2.9}
{"distance_angstrom": 4.49, "interaction_energy_kcal_per_mol": -1.9}
{"distance_angstrom": 5.49, "interaction_energy_kcal_per_mol": -0.9}
{"distance_angstrom": 6.49, "interaction_energy_kcal_per_mol": -0.5}
{"distance_angstrom": 8.49, "interaction_energy_kcal_per_mol": -0.2}

**carbon disulfide (S=C=S) and isobutane (CC(C)C), S···C**

{"distance_angstrom": 3.41, "interaction_energy_kcal_per_mol": -1.0}
{"distance_angstrom": 3.61, "interaction_energy_kcal_per_mol": -2.0}
{"distance_angstrom": 3.81, "interaction_energy_kcal_per_mol": -2.2}
{"distance_angstrom": 4.01, "interaction_energy_kcal_per_mol": -2.1}
{"distance_angstrom": 4.21, "interaction_energy_kcal_per_mol": -1.8}
{"distance_angstrom": 4.51, "interaction_energy_kcal_per_mol": -1.4}
{"distance_angstrom": 4.81, "interaction_energy_kcal_per_mol": -1.0}
{"distance_angstrom": 5.31, "interaction_energy_kcal_per_mol": -0.6}
{"distance_angstrom": 5.81, "interaction_energy_kcal_per_mol": -0.4}
{"distance_angstrom": 6.81, "interaction_energy_kcal_per_mol": -0.1}
{"distance_angstrom": 7.81, "interaction_energy_kcal_per_mol": -0.1}
{"distance_angstrom": 9.81, "interaction_energy_kcal_per_mol": 0.0}